Distorted molecules, calculated positions (Å), relaxed positions (Å), forces (kcal/mol/Å, ±0.2) and work on the way back, half of force times distance (kcal/mol). Atoms in the order of the SMILES, hydrogens last

# N#C[C@@](O)(CF)CCF

16
positions, relaxed positions, forces, work
N -2.316 -1.534 0.480 -2.235 -1.595 0.546 14.5 8.6 5.5 0.5
C -1.371 -0.880 0.658 -1.333 -0.878 0.637 -30.0 -25.1 -9.7 -0.5
C -0.209 -0.007 0.743 -0.176 0.051 0.703 43.8 -23.2 -24.1 0.5
O -0.227 0.752 1.827 -0.277 0.869 1.847 -28.1 94.5 10.6 6.3
C 1.115 -0.805 0.760 1.113 -0.758 0.763 26.8 76.9 -85.2 1.7
F 1.222 -1.433 1.878 1.142 -1.406 1.989 9.2 -42.2 77.8 3.4
C -0.200 0.932 -0.404 -0.218 0.999 -0.495 -30.6 79.6 -39.8 4.8
C -0.249 0.294 -1.722 -0.220 0.338 -1.849 3.3 17.3 -53.5 3.8
F 1.043 -0.132 -1.989 1.012 -0.270 -2.081 8.4 -22.2 -11.7 1.9
H -0.035 0.337 2.609 -0.100 0.317 2.616 16.3 -44.4 61.9 0.1
H 2.007 -0.026 0.603 1.964 -0.081 0.716 -43.7 -34.4 12.9 2.6
H 1.167 -1.469 -0.077 1.170 -1.503 -0.024 0.6 -14.2 -10.0 0.0
H 0.754 1.654 -0.471 0.635 1.674 -0.412 -52.1 -35.6 17.6 3.3
H -1.207 1.578 -0.496 -1.123 1.598 -0.395 50.6 -24.3 26.7 3.2
H -0.422 1.105 -2.482 -0.370 1.078 -2.631 -3.8 -20.2 13.2 -0.8
H -0.989 -0.519 -1.888 -0.986 -0.434 -1.929 15.0 8.9 7.7 0.2

Sum of the work: 31.1 kcal/mol. Energy above the relaxed shape: 31.0 kcal/mol

# C=C/C=C(\C)[SiH3]

16
positions, relaxed positions, forces, work
C -0.208 -3.006 -0.378 -0.312 -2.983 -0.326 -94.2 48.6 124.9 8.7
C 0.071 -1.712 -0.548 0.100 -1.731 -0.567 74.0 -68.8 -94.6 2.6
C -0.178 -0.727 0.303 -0.302 -0.603 0.258 -64.7 179.2 73.9 13.5
C 0.186 0.714 0.116 0.057 0.689 0.099 -113.2 -123.2 82.3 8.1
C 0.940 1.165 -0.931 0.959 1.183 -1.000 103.8 15.5 -103.9 4.7
Si -0.664 1.939 1.220 -0.598 1.954 1.295 35.8 43.6 5.2 1.7
H -0.976 -3.271 0.525 -0.970 -3.202 0.505 48.9 10.6 -48.4 1.0
H -0.015 -3.728 -1.013 -0.001 -3.809 -0.947 25.3 -75.8 -69.6 1.0
H 0.725 -1.489 -1.430 0.759 -1.551 -1.406 -13.8 -3.6 17.5 0.1
H -1.063 -0.907 1.031 -0.961 -0.859 1.084 45.1 5.8 -15.7 2.0
H 1.216 0.314 -1.657 1.311 0.390 -1.655 10.5 26.2 30.5 1.5
H 0.558 1.856 -1.699 0.441 1.920 -1.616 -16.6 6.9 19.0 2.0
H 1.831 1.723 -0.486 1.834 1.684 -0.581 -12.0 -19.7 -23.4 1.5
H -1.497 3.003 0.448 -1.378 2.984 0.577 14.1 -22.0 12.3 1.8
H -1.396 1.302 2.272 -1.457 1.293 2.298 -15.6 -10.2 9.8 0.6
H 0.499 2.720 1.989 0.519 2.642 1.979 -27.2 -13.1 -19.7 0.3

Sum of the work: 51.2 kcal/mol. Energy above the relaxed shape: 52.4 kcal/mol

# CP(C)(=O)/C=C/CCO

22
positions, relaxed positions, forces, work
C -0.734 -0.022 -2.588 -0.789 0.010 -2.610 -52.7 31.5 -1.3 2.0
P -0.013 -1.094 -1.360 -0.002 -1.059 -1.393 65.9 60.9 -26.3 1.9
C 1.570 -1.540 -2.147 1.545 -1.556 -2.170 -34.4 -36.3 -5.7 0.8
O -0.816 -2.193 -0.926 -0.841 -2.186 -0.940 -40.5 -52.8 22.0 0.2
C 0.489 0.043 -0.049 0.477 0.042 -0.062 -1.0 6.7 -9.1 0.1
C 0.110 -0.230 1.201 0.116 -0.249 1.193 -6.9 -19.4 -26.5 0.3
C 0.382 0.593 2.343 0.400 0.609 2.382 9.8 17.9 69.6 1.6
C -0.876 1.296 2.893 -0.879 1.289 2.867 -9.1 -27.5 -48.5 0.7
O -1.386 2.189 1.896 -1.401 2.185 1.903 -4.1 -2.1 7.2 0.1
H -1.036 -0.566 -3.501 -1.030 -0.579 -3.494 6.8 3.3 9.9 0.0
H -1.703 0.427 -2.150 -1.711 0.404 -2.190 30.7 -18.7 -13.5 0.4
H -0.138 0.864 -2.858 -0.138 0.836 -2.893 2.9 -12.4 2.6 0.1
H 2.098 -2.182 -1.461 2.108 -2.169 -1.468 8.5 -2.1 5.2 0.0
H 1.342 -2.150 -3.051 1.318 -2.148 -3.055 3.1 10.6 12.2 -0.1
H 2.135 -0.695 -2.422 2.143 -0.692 -2.455 16.1 22.9 -5.3 0.2
H 1.058 0.965 -0.271 1.061 0.932 -0.276 -6.3 -14.4 1.5 0.2
H -0.476 -1.126 1.362 -0.470 -1.150 1.351 -1.8 -3.3 -0.4 0.0
H 1.101 1.374 2.149 1.137 1.374 2.137 7.9 3.7 -6.3 0.2
H 0.786 -0.020 3.194 0.795 -0.005 3.196 -5.4 8.3 -16.5 0.0
H -0.687 1.855 3.760 -0.671 1.888 3.750 11.3 21.6 21.4 0.3
H -1.599 0.526 3.180 -1.622 0.532 3.136 -5.0 2.2 -4.5 0.2
H -1.573 1.709 1.076 -1.546 1.690 1.093 4.2 -0.4 12.3 0.2

Sum of the work: 9.3 kcal/mol. Energy above the relaxed shape: 9.2 kcal/mol

# CC[C@H]1CC[C@H](C(C)=O)CC1

29
positions, relaxed positions, forces, work
C -2.379 2.968 0.661 -2.379 2.968 0.661 56.3 50.2 -1.9 0.0
C -1.853 1.695 1.312 -1.853 1.695 1.312 3.7 4.2 -0.2 0.0
C -0.628 1.100 0.625 -0.628 1.100 0.625 0.4 -1.1 0.4 0.0
C -0.073 -0.067 1.438 -0.073 -0.067 1.438 0.1 -0.2 -0.1 0.0
C 1.150 -0.699 0.782 1.150 -0.699 0.782 -0.8 -0.1 -0.2 0.0
C 0.826 -1.159 -0.647 0.826 -1.159 -0.647 -0.1 -0.6 0.1 0.0
C 2.070 -1.773 -1.258 2.070 -1.773 -1.258 0.1 0.8 -0.3 0.0
C 2.299 -3.239 -0.994 2.299 -3.239 -0.994 0.5 0.3 0.3 0.0
O 2.851 -1.113 -1.910 2.851 -1.113 -1.910 -0.3 -0.5 0.4 0.0
C 0.297 0.012 -1.464 0.297 0.012 -1.464 0.1 0.0 -0.3 0.0
C -0.923 0.642 -0.802 -0.923 0.642 -0.802 -0.1 0.7 -0.2 0.0
H -1.434 3.871 0.599 -1.593 3.722 0.600 -65.6 -61.6 3.0 9.8
H -3.202 3.388 1.236 -3.202 3.388 1.236 2.7 3.6 0.4 0.0
H -2.743 2.784 -0.349 -2.743 2.784 -0.349 4.0 3.6 -0.6 0.0
H -2.644 0.938 1.335 -2.644 0.938 1.335 -0.8 0.8 -0.7 0.0
H -1.599 1.905 2.354 -1.599 1.905 2.354 -0.2 -0.2 -0.4 0.0
H 0.147 1.875 0.577 0.147 1.875 0.577 -0.2 0.3 0.1 0.0
H 0.181 0.271 2.445 0.181 0.271 2.445 -0.1 0.0 0.0 0.0
H -0.857 -0.826 1.546 -0.857 -0.826 1.546 0.2 0.1 0.1 0.0
H 1.960 0.033 0.728 1.960 0.033 0.728 0.2 0.2 0.0 0.0
H 1.511 -1.536 1.383 1.511 -1.536 1.383 0.0 0.0 0.0 0.0
H 0.057 -1.939 -0.582 0.057 -1.939 -0.582 0.3 0.3 0.0 0.0
H 2.143 -3.470 0.060 2.143 -3.470 0.060 0.0 0.0 -0.2 0.0
H 1.567 -3.815 -1.561 1.567 -3.815 -1.561 -0.3 -0.3 -0.2 0.0
H 3.300 -3.524 -1.300 3.300 -3.524 -1.300 0.0 -0.1 0.1 0.0
H 0.054 -0.320 -2.475 0.054 -0.320 -2.475 -0.1 0.0 0.1 0.0
H 1.094 0.750 -1.564 1.094 0.750 -1.564 0.1 0.1 0.1 0.0
H -1.270 1.481 -1.406 -1.270 1.481 -1.406 0.1 -0.1 0.1 0.0
H -1.742 -0.086 -0.771 -1.742 -0.086 -0.771 -0.2 -0.3 -0.1 0.0

Sum of the work: 9.8 kcal/mol. Energy above the relaxed shape: 12.1 kcal/mol

# O[C@@H]1CC[C@H]([SiH3])C1

19
positions, relaxed positions, forces, work
O -1.858 0.682 0.762 -1.891 0.687 0.785 -52.4 -43.5 22.1 1.0
C -0.577 0.680 1.348 -0.575 0.679 1.332 9.0 -32.2 -38.4 0.3
C 0.191 1.695 0.559 0.218 1.703 0.543 29.0 5.2 -2.4 0.4
C 0.443 0.997 -0.776 0.474 0.989 -0.784 16.3 -7.7 -13.1 0.3
C 0.752 -0.509 -0.361 0.767 -0.476 -0.376 23.2 19.2 -25.2 0.7
Si 0.113 -1.745 -1.602 0.121 -1.720 -1.611 5.9 -3.0 4.6 0.0
C 0.152 -0.680 1.013 0.144 -0.641 1.041 2.0 13.4 48.8 0.9
H -2.416 -0.081 1.153 -2.373 -0.059 1.149 34.8 45.0 -22.0 1.3
H -0.610 0.868 2.382 -0.613 0.901 2.401 -3.0 6.2 33.3 0.4
H 1.166 1.876 1.058 1.161 1.899 1.057 -10.7 -0.4 -4.3 0.0
H -0.313 2.649 0.431 -0.325 2.640 0.440 -3.8 -0.1 4.4 0.0
H -0.463 1.079 -1.408 -0.426 1.052 -1.399 11.8 -2.9 6.1 0.3
H 1.318 1.435 -1.332 1.294 1.423 -1.352 -21.5 -8.8 10.1 0.2
H 1.871 -0.623 -0.317 1.848 -0.610 -0.298 -22.7 2.3 0.4 0.3
H 0.482 -3.122 -1.153 0.452 -3.098 -1.188 -3.9 4.8 -2.8 0.2
H -1.351 -1.597 -1.672 -1.349 -1.597 -1.696 -1.8 -2.3 -1.4 0.0
H 0.718 -1.506 -2.923 0.699 -1.487 -2.952 -0.8 -0.3 -2.7 0.0
H -0.568 -1.517 1.115 -0.553 -1.479 1.123 8.3 7.9 0.0 0.2
H 0.961 -0.812 1.792 0.925 -0.806 1.785 -19.6 -2.8 -17.5 0.4

Sum of the work: 7.1 kcal/mol. Energy above the relaxed shape: 7.3 kcal/mol

# C[C@@H](F)CN

13
positions, relaxed positions, forces, work
C -1.092 -0.947 1.091 -0.999 -0.975 1.066 117.1 192.6 -11.4 2.9
C 0.005 -0.553 -0.016 0.052 -0.649 0.038 40.2 -84.3 83.0 7.2
F -0.350 -1.155 -1.189 -0.368 -1.163 -1.198 -14.3 16.4 -25.5 0.2
C 0.225 0.940 -0.066 0.280 0.830 -0.145 257.4 -127.0 -22.9 15.0
N 1.340 1.171 -1.198 1.343 1.047 -1.118 -193.5 -652.7 86.4 43.6
H -1.959 -0.457 0.830 -1.936 -0.475 0.826 -47.9 25.1 -4.4 -0.8
H -0.628 -0.545 2.052 -0.670 -0.650 2.053 -22.8 -6.8 -23.7 0.8
H -1.210 -1.865 1.206 -1.175 -2.048 1.098 -21.0 -186.0 12.6 16.0
H 1.006 -1.235 0.262 1.000 -1.140 0.260 -49.6 56.6 -8.8 2.8
H -0.517 1.351 -0.355 -0.679 1.288 -0.416 -223.4 124.9 -71.9 16.4
H 0.670 1.337 0.806 0.591 1.248 0.812 2.2 3.1 24.4 -0.2
H 1.510 1.890 -1.375 1.493 2.034 -1.267 125.7 588.3 -134.9 34.0
H 0.973 0.634 -2.224 1.068 0.652 -2.008 29.8 49.6 97.1 12.3

Sum of the work: 150.3 kcal/mol. Energy above the relaxed shape: 131.4 kcal/mol